Bond dissociation enthalpy by substituent, computed (gas phase, 298.15 K, ±1.9 kJ/mol):

substituent: molecule, product, bond dissociation enthalpy (kJ/mol)
bromo: CS(=O)(=O)CNCBr, CS(=O)(=O)C[NH] + [CH2]Br, 366
cyano: CS(=O)(=O)CNCC#N, CS(=O)(=O)C[NH] + [CH2]C#N, 314
carbamoyl: CS(=O)(=O)CNCC(N)=O, CS(=O)(=O)C[NH] + [CH2]C(N)=O, 349
hydroxy: CS(=O)(=O)CNCO, CS(=O)(=O)C[NH] + [CH2]O, 370
trifluoromethyl: CS(=O)(=O)CNCC(F)(F)F, CS(=O)(=O)C[NH] + [CH2]C(F)(F)F, 356
isopropyl: CC(C)CNCS(C)(=O)=O, [CH2]C(C)C + CS(=O)(=O)C[NH], 354
dimethylamino: CN(C)CNCS(C)(=O)=O, [CH2]N(C)C + CS(=O)(=O)C[NH], 334
fluoro: CS(=O)(=O)CNCF, CS(=O)(=O)C[NH] + [CH2]F, 387